# Electron affinities of radicals, computed (isolated molecules, 298.15 K, machine-learned potential, ±0.6 kcal/mol)

| radical | anion | electron affinity (kcal/mol) |
| --- | --- | --- |
| CSC1=C[N]c2cc(C)ccc21 | CSc1c[n-]c2cc(C)ccc12 | 55.3 |
| CSC1=C[N]c2cc(C3CC3)ccc21 | CSc1c[n-]c2cc(C3CC3)ccc12 | 55.4 |
| CSC1=C[N]c2cc(C(C)C)ccc21 | CSc1c[n-]c2cc(C(C)C)ccc12 | 55.9 |
| CSC1=C[N]c2cc(C(F)(F)F)ccc21 | CSc1c[n-]c2cc(C(F)(F)F)ccc12 | 66.1 |